Computed positions (Å), relaxed molecules. Atoms in the order of the SMILES, hydrogens last

CC(=O)c1ncccc1C(N)=O

Angles: C1–C2–O3 121°, C1–C2–C4 117°, O3–C2–C4 122°, C2–C4–N5 111°, C2–C4–C9 127°, N5–C4–C9 123°, C4–N5–C6 119°, N5–C6–C7 123°, C6–C7–C8 118°, C7–C8–C9 121°, C4–C9–C8 117°, C4–C9–C10 130°, C8–C9–C10 113°, C9–C10–N11 119°, C9–C10–O12 118°, N11–C10–O12 123°

atom  x (Å)   y (Å)   z (Å)
C1    1.757   2.258   -0.103
C2    1.192   1.006   -0.707
O3    1.694   0.500   -1.693
C4    -0.060  0.455   -0.071
N5    -0.851  1.448   0.366
C6    -2.025  1.147   0.909
C7    -2.455  -0.160  1.098
C8    -1.614  -1.184  0.706
C9    -0.395  -0.902  0.084
C10   0.416   -2.144  -0.231
N11   1.193   -2.143  -1.326
O12   0.279   -3.123  0.487
H13   1.868   2.146   0.974
H14   1.062   3.079   -0.265
H15   2.713   2.470   -0.571
H16   -2.636  1.985   1.219
H17   -3.409  -0.365  1.559
H18   -1.864  -2.221  0.873
H19   1.387   -1.284  -1.820
H20   1.744   -2.967  -1.487

O[C@H](CF)[C@@H](O)c1ccco1

Angles: O1–C2–C3 112°, O1–C2–C5 109°, C3–C2–C5 113°, C2–C3–F4 110°, C2–C5–O6 111°, C2–C5–C7 112°, O6–C5–C7 111°, C5–C7–C8 133°, C5–C7–O11 116°, C8–C7–O11 110°, C7–C8–C9 106°, C8–C9–C10 106°, C9–C10–O11 111°, C7–O11–C10 107°

C2 [C@H]: H13, C3, C5 anticlockwise seen from O1
C5 [C@@H]: H16, O6, C7 clockwise seen from C2

atom  x (Å)   y (Å)   z (Å)
O1    1.933   2.128   0.819
C2    0.871   1.203   0.845
C3    1.264   -0.078  1.548
F4    2.205   -0.782  0.785
C5    0.357   0.978   -0.584
O6    1.420   0.639   -1.454
C7    -0.726  -0.045  -0.642
C8    -0.908  -1.161  -1.389
C9    -2.145  -1.737  -0.950
C10   -2.615  -0.926  0.025
O11   -1.760  0.117   0.233
H12   2.461   1.919   0.041
H13   0.066   1.646   1.435
H14   0.406   -0.734  1.685
H15   1.730   0.149   2.503
H16   -0.016  1.937   -0.947
H17   1.821   -0.169  -1.114
H18   -0.250  -1.516  -2.162
H19   -2.619  -2.630  -1.317
H20   -3.494  -0.939  0.640

COC[C@@H](CF)C(=O)O

Angles: C1–O2–C3 112°, O2–C3–C4 108°, C3–C4–C5 111°, C3–C4–C7 113°, C5–C4–C7 109°, C4–C5–F6 109°, C4–C7–O8 123°, C4–C7–O9 116°, O8–C7–O9 121°

C4 [C@@H]: H15, C5, C7 clockwise seen from C3

atom  x (Å)   y (Å)   z (Å)
C1    2.145   0.384   -1.572
O2    0.774   0.210   -1.266
C3    0.577   -0.248  0.063
C4    -0.918  -0.364  0.310
C5    -1.202  -1.054  1.629
F6    -0.645  -2.327  1.602
C7    -1.632  0.982   0.291
O8    -2.473  1.283   1.094
O9    -1.278  1.816   -0.694
H10   2.604   1.114   -0.901
H11   2.678   -0.565  -1.487
H12   2.205   0.743   -2.594
H13   1.049   -1.224  0.193
H14   1.032   0.456   0.769
H15   -1.340  -0.967  -0.498
H16   -2.270  -1.147  1.796
H17   -0.757  -0.512  2.463
H18   -0.545  1.415   -1.195